**Computed deprotonation enthalpies (gas phase, 298.15 K, ±2 kJ/mol)**

**Cc1ccc(C(=O)CC(=O)C2CCC2)cc1**

ion formed: atom | deprotonation enthalpy (kJ/mol)
- Cc1ccc(C(=O)[CH-]C(=O)C2CCC2)cc1: C | 1415
- Cc1ccc(C(=O)CC(=O)[C-]2CCC2)cc1: C | 1501

**NCC(=O)Nc1cccc(N)c1**

- NCC(=O)[N-]c1cccc(N)c1: N | 1458
- [NH-]c1cccc(NC(=O)CN)c1: N | 1512
- N[CH-]C(=O)Nc1cccc(N)c1: C | 1545

**CCc1cccc(C(=O)CC(N)=O)c1**

- CCc1cccc(C(=O)[CH-]C(N)=O)c1: C | 1410
- CCc1cccc(C(=O)CC([NH-])=O)c1: N | 1476

**O=C(C[SiH3])C(=O)COC(F)(F)F**

- O=C([CH-][SiH3])C(=O)COC(F)(F)F: C | 1395